## Computed tautomers (gas phase, 298.15 K, ±1.4 to 3 kJ/mol)

tautomer A: tautomer B | ΔH (A to B) (kJ/mol) | ΔG (A to B) (kJ/mol)
CC(=O)NCN(C)C(=O)CO: C=C(O)NCN(C)C(=O)CO | 116.5 | 118.7
CC(=O)NCN(C)C(=O)CO: CC(O)=NCN(C)C(O)=CO | 169.1 | 172.6
CC(=O)NCN(C)C(=O)CO: C=C(O)NCN(C)C(O)C=O | 182.7 | 188.8
CC(=O)NCN(C)C(=O)CO: CC(=O)NCN(C)C(O)=CO | 99.7 | 103.6
C=NOC(=O)CSC: C=NOC(O)=CSC | 84.3 | 83.0
NC(=O)CCCC(F)(F)F: N=C(O)CCCC(F)(F)F | 51.1 | 52.5
NC(=O)CCCC(F)(F)F: NC(O)=CCCC(F)(F)F | 100.0 | 97.6
CC(=O)NC(S(C)(=O)=O)S(=O)(=O)c1ccc(F)cn1: CC(O)=NC(S(C)(=O)=O)S(=O)(=O)c1ccc(F)cn1 | 33.5 | 37.4
CC(=O)NC(S(C)(=O)=O)S(=O)(=O)c1ccc(F)cn1: C=C(O)NC(S(C)(=O)=O)S(=O)(=O)c1ccc(F)cn1 | 106.3 | 109.0
COC(=O)C1CC(=O)N(NC(C)=O)C1: COC(=O)C1C=C(O)N(NC(C)=O)C1 | 99.5 | 101.7
COC(=O)C1CC(=O)N(NC(C)=O)C1: C=C(O)NN1CC(=C(O)OC)CC1=O | 206.8 | 207.2
COC(=O)C1CC(=O)N(NC(C)=O)C1: C=C(O)NN1CC(C(=O)OC)CC1=O | 98.0 | 102.6
COC(=O)C1CC(=O)N(NC(C)=O)C1: COC(O)=C1CC(=O)N(NC(C)=O)C1 | 112.0 | 108.6
CC(=O)CC(=O)OCC(C)(C)C: CC(O)=CC(=O)OCC(C)(C)C | -12.3 | -8.3
CC(=O)CC(=O)OCC(C)(C)C: C=C(O)C=C(O)OCC(C)(C)C | 124.9 | 127.2
CC(=O)CC(=O)OCC(C)(C)C: C=C(O)CC(=O)OCC(C)(C)C | 39.0 | 42.2
O=C(Br)CCC(=O)C(F)(F)F: O=C(CC=C(O)Br)C(F)(F)F | 81.5 | 83.9
O=C(Br)CCC(=O)C(F)(F)F: O=C(Br)CC=C(O)C(F)(F)F | 31.7 | 34.1
CC(=O)c1cnc(C(F)(F)F)cn1: C=C(O)c1cnc(C(F)(F)F)cn1 | 28.9 | 32.5
O=CCC=NCF: OC=CC=NCF | -15.7 | -10.2
O=CCC=NCF: O=CC=CNCF | -37.6 | -34.1
C=C(C)C=CC(=O)C[N+](=O)[O-]: C=C(C)C=CC(O)=C[N+](=O)[O-] | -9.6 | -4.0
C=C(C)C=CC(=O)C[N+](=O)[O-]: C=C(C)C=CC(O)=C=[N+]([O-])O | 190.1 | 188.7
C=C(C)C=CC(=O)C[N+](=O)[O-]: C=C(C)C=CC(=O)C=[N+]([O-])O | 21.5 | 25.8
C=CCOC(C=C)CC(C)=O: C=CCOC(C=C)CC(=C)O | 38.5 | 42.7
C=CCOC(C=C)CC(C)=O: C=CCOC(C=C)C=C(C)O | 32.5 | 36.8